Bonds broken and formed (calculated, isolated molecules, 298.15 K, bond dissociation enthalpies in kcal/mol, machine-learned potential, ±0.5 kcal/mol)

N#CC(N)C(=O)NCF + OO -> ONCF + N#CC(N)C(=O)O: ΔH -24.3 kcal/mol
  broken: N-C in N#CC(N)C(=O)NCF 98.6, O-O in OO 50.1
  formed: N-O in ONCF 63.5, C-O in N#CC(N)C(=O)O 109.5

N#CCCNC(=O)C(N)Cl + O -> NC(Cl)C(=O)NCO + CC#N: ΔH 7.3 kcal/mol
  broken: C-C in N#CCCNC(=O)C(N)Cl 77.7, O-H in O 118.6
  formed: C-O in NC(Cl)C(=O)NCO 92.7, C-H in CC#N 96.3